Calculated conformers (isolated molecules, atoms numbered as in the SMILES, hydrogens last, machine-learned potential, ±0.1 kcal/mol)

CC(=O)N[C@H]1COC[C@H]2NCC[C@H]2[C@H]1C(=O)O

conformer: shape | energy above the lowest (kcal/mol)
- 1: C1-C2-N4-C5 -180°; C2-N4-C5-C6 93°; C13-C14-C15-O16 -163°; C14-C15-O17-H35 9°; hydrogen bond N4-H···O16 2.20 Å; hydrogen bond O17-H···N10 1.71 Å | 0.00
- 2: C1-C2-N4-C5 177°; C2-N4-C5-C6 146°; C13-C14-C15-O16 114°; C14-C15-O17-H35 178° | 3.28
- 3: C1-C2-N4-C5 172°; C2-N4-C5-C6 150°; C13-C14-C15-O16 163°; C14-C15-O17-H35 -177° | 4.08
- 4: C1-C2-N4-C5 -176°; C2-N4-C5-C6 82°; C13-C14-C15-O16 19°; C14-C15-O17-H35 -179° | 5.77
- 5: C1-C2-N4-C5 178°; C2-N4-C5-C6 144°; C13-C14-C15-O16 -74°; C14-C15-O17-H35 -178° | 5.80

CC(=O)N[C@H]1COC[C@H]2NCC[C@H]2[C@@H]1C(=O)O

- 1: C1-C2-N4-C5 -178°; C2-N4-C5-C6 84°; C13-C14-C15-O16 130°; C14-C15-O17-H35 -177° | 0.00
- 2: C1-C2-N4-C5 178°; C2-N4-C5-C6 -72°; C13-C14-C15-O16 -45°; C14-C15-O17-H35 13°; hydrogen bond O17-H···O3 1.99 Å | 0.41
- 3: C1-C2-N4-C5 -179°; C2-N4-C5-C6 83°; C13-C14-C15-O16 -48°; C14-C15-O17-H35 178° | 0.85
- 4: C1-C2-N4-C5 -177°; C2-N4-C5-C6 162°; C13-C14-C15-O16 -8°; C14-C15-O17-H35 -3°; hydrogen bond O17-H···O3 1.74 Å | 2.04
- 5: C1-C2-N4-C5 -175°; C2-N4-C5-C6 77°; C13-C14-C15-O16 117°; C14-C15-O17-H35 -179° | 2.12

CC(=O)N[C@H]1COC[C@H]2NCC[C@@H]2[C@H]1C(=O)O

- 1: C1-C2-N4-C5 175°; C2-N4-C5-C6 145°; C13-C14-C15-O16 34°; C14-C15-O17-H35 -170° | 0.00
- 2: C1-C2-N4-C5 174°; C2-N4-C5-C6 145°; C13-C14-C15-O16 33°; C14-C15-O17-H35 -170° | 0.06
- 3: C1-C2-N4-C5 176°; C2-N4-C5-C6 145°; C13-C14-C15-O16 33°; C14-C15-O17-H35 -170° | 0.88
- 4: C1-C2-N4-C5 -179°; C2-N4-C5-C6 144°; C13-C14-C15-O16 -134°; C14-C15-O17-H35 176° | 1.83